Geometry and vibrations of CC(=O)N/C(CO[C@@H]1CCOC[C@]1(N)NO)=N\O, C9H18N4O5 (computed, gas phase, Å, at the energy minimum):

36
CC(=O)N/C(CO[C@@H]1CCOC[C@]1(N)NO)=N\O
N 0.634 -0.817 -1.263
O 0.460 -3.672 -0.645
C -0.685 -2.856 -0.733
N 0.383 1.902 -0.341
C 0.298 2.125 1.036
C -1.058 3.777 -1.092
H 0.124 1.133 2.907
H 1.404 -1.474 -1.340
N 0.573 3.197 1.675
C 0.211 -1.381 1.068
H -1.481 -3.234 -0.081
H -1.875 3.818 -1.806
H 1.215 4.919 1.461
H -0.619 -1.614 1.744
C -0.271 2.530 -1.368
H 0.733 0.968 -0.602
H -1.023 -2.886 -1.768
C 0.890 -3.770 0.701
H -1.434 3.812 -0.073
H 1.589 -2.478 2.280
H 0.079 -4.183 1.313
H 2.200 -2.070 0.686
C 1.317 -2.413 1.227
H -2.030 -0.826 -1.340
C -0.377 -1.403 -0.359
H 1.720 -4.473 0.713
H -1.465 0.312 -0.357
C -0.049 0.910 1.855
H -0.413 4.640 -1.236
O 0.098 -0.769 -2.587
O -0.235 2.035 -2.488
N -1.631 -0.684 -0.419
O 0.970 4.237 0.832
H 0.040 0.190 -2.747
O 0.804 -0.142 1.434
H -1.098 0.640 1.715

Harmonic vibrations (cm^-1): 56, 57, 93, 111, 118, 134, 162, 176, 180, 206, 212, 227, 258, 262, 276, 305, 321, 335, 359, 369, 406, 419, 447, 483, 497, 512, 527, 552, 586, 598, 628, 658, 705, 707, 758, 833, 860, 904, 912, 923, 947, 970, 976, 1004, 1027, 1035, 1040, 1048, 1054, 1059, 1065, 1068, 1141, 1159, 1179, 1192, 1218, 1259, 1269, 1280, 1285, 1317, 1333, 1353, 1367, 1369, 1381, 1397, 1403, 1417, 1421, 1429, 1452, 1473, 1494, 1496, 1496, 1513, 1515, 1543, 1564, 1680, 1709, 1738, 2991, 3008, 3019, 3046, 3053, 3068, 3103, 3106, 3116, 3119, 3151, 3169, 3180, 3483, 3499, 3576, 3584, 3839
Zero-point energy: 189.2 kcal/mol
Entropy at 298.15 K (vibrations below 60 cm^-1 counted as 60): 554.5 J/(mol K)
Rotational constants (GHz): 0.768, 0.288, 0.233